**Deprotonation enthalpies (computed, gas phase, 298.15 K, ±0.02 eV)**

N#CC(O)(CO)c1ccccc1

| ion formed | atom | deprotonation enthalpy (eV) |
| --- | --- | --- |
| N#CC([O-])(CO)c1ccccc1 | O | 14.785 |
| N#CC(O)(C[O-])c1ccccc1 | O | 14.945 |

O=CN1CCC(C(=O)O)C1

| ion formed | atom | deprotonation enthalpy (eV) |
| --- | --- | --- |
| O=CN1CCC(C(=O)[O-])C1 | O | 14.496 |
| O=CN1CC[C-](C(=O)O)C1 | C | 15.464 |

CSCC(C)(C)S

| ion formed | atom | deprotonation enthalpy (eV) |
| --- | --- | --- |
| CSCC(C)(C)[S-] | S | 15.084 |

CS(=O)(=O)N1CCN(CO)CC1

| ion formed | atom | deprotonation enthalpy (eV) |
| --- | --- | --- |
| CS(=O)(=O)N1CCN(C[O-])CC1 | O | 15.685 |
| [CH2-]S(=O)(=O)N1CCN(CO)CC1 | C | 15.759 |

COC(=O)c1cccc(C=CCNC(C)=O)c1

| ion formed | atom | deprotonation enthalpy (eV) |
| --- | --- | --- |
| COC(=O)c1cccc(C=CC[N-]C(C)=O)c1 | N | 15.322 |
| [CH2-]C(=O)NCC=Cc1cccc(C(=O)OC)c1 | C | 16.079 |